Computed proton affinities (gas phase, 298.15 K, from a machine-learned potential, ±2 kJ/mol):

O=CCOCC1CC1:

| ion formed | atom | proton affinity (kJ/mol) |
| --- | --- | --- |
| O=CC[OH+]CC1CC1 | O | 836.7 |
| [OH+]=CCOCC1CC1 | O | 822.9 |

Nc1cc([N+](=O)[O-])[nH]n1:

| ion formed | atom | proton affinity (kJ/mol) |
| --- | --- | --- |
| Nc1cc([N+](=O)[O-])[nH][nH+]1 | N | 859.3 |
| [NH3+]c1cc([N+](=O)[O-])[nH]n1 | N | 828.6 |